Computed conformers (gas phase, atoms numbered as in the SMILES, hydrogens last, ±0.4 kJ/mol)

CP(C)[C@@]1(/C=N/c2c[nH]nn2)CC[C@@H](O[C@H](F)C(F)(F)F)C[C@H]1N

| conformer | shape | energy above the lowest (kJ/mol) |
| --- | --- | --- |
| 1 | C1-P2-C4-C5 -75°; P2-C4-C5-N6 97°; C5-N6-C7-C8 -166°; C13-C14-O15-C16 -81°; C14-O15-C16-F17 -77°; P2 on C4 axial; C5 on C4 equatorial; O15 on C14 equatorial; N24 on C23 equatorial | 0.00 |
| 2 | C1-P2-C4-C5 29°; P2-C4-C5-N6 99°; C5-N6-C7-C8 -179°; C13-C14-O15-C16 -161°; C14-O15-C16-F17 -85°; P2 on C4 axial; C5 on C4 equatorial; O15 on C14 equatorial; N24 on C23 equatorial | 1.66 |
| 3 | C1-P2-C4-C5 -70°; P2-C4-C5-N6 -111°; C5-N6-C7-C8 168°; C13-C14-O15-C16 -69°; C14-O15-C16-F17 72°; P2 on C4 axial; C5 on C4 equatorial; O15 on C14 equatorial; N24 on C23 equatorial; hydrogen bond N24-H···N6 2.27 Å | 2.50 |
| 4 | C1-P2-C4-C5 36°; P2-C4-C5-N6 -104°; C5-N6-C7-C8 176°; C13-C14-O15-C16 -159°; C14-O15-C16-F17 -79° | 13.21 |

CP(C)[C@@]1(/C=N/c2c[nH]nn2)CC[C@H](O[C@H](F)C(F)(F)F)C[C@@H]1N

| conformer | shape | energy above the lowest (kJ/mol) |
| --- | --- | --- |
| 1 | C1-P2-C4-C5 28°; P2-C4-C5-N6 95°; C5-N6-C7-C8 -159°; C13-C14-O15-C16 76°; C14-O15-C16-F17 -86°; P2 on C4 equatorial; C5 on C4 axial; O15 on C14 equatorial; N24 on C23 equatorial | 0.00 |
| 2 | C1-P2-C4-C5 -72°; P2-C4-C5-N6 95°; C5-N6-C7-C8 -162°; C13-C14-O15-C16 156°; C14-O15-C16-F17 -79°; P2 on C4 equatorial; C5 on C4 axial; O15 on C14 equatorial; N24 on C23 equatorial | 2.99 |
| 3 | C1-P2-C4-C5 156°; P2-C4-C5-N6 -116°; C5-N6-C7-C8 -177°; C13-C14-O15-C16 155°; C14-O15-C16-F17 -79°; P2 on C4 equatorial; C5 on C4 axial; O15 on C14 equatorial; N24 on C23 equatorial; hydrogen bond N24-H···N6 2.24 Å | 7.73 |
| 4 | C1-P2-C4-C5 -72°; P2-C4-C5-N6 91°; C5-N6-C7-C8 -38°; C13-C14-O15-C16 169°; C14-O15-C16-F17 72°; P2 on C4 equatorial; C5 on C4 axial; O15 on C14 equatorial; N24 on C23 equatorial | 17.87 |
| 5 | C1-P2-C4-C5 150°; P2-C4-C5-N6 85°; C5-N6-C7-C8 -176°; C13-C14-O15-C16 172°; C14-O15-C16-F17 72°; P2 on C4 equatorial; C5 on C4 axial; O15 on C14 equatorial; N24 on C23 equatorial | 24.22 |